Proton affinities (computed, isolated molecules, 298.15 K, ±0.02 eV)

**CSCOCCO**

ion formed: atom; proton affinity (eV)
C[SH+]COCCO: S; 8.754
CSC[OH+]CCO: O; 8.681
CSCOCC[OH2+]: O; 8.431

**CSCOCF**

C[SH+]COCF: S; 8.555

**CSCOCN(C)C**

CSCOC[NH+](C)C: N; 10.026
C[SH+]COCN(C)C: S; 8.816

**CSCOCNC(C)=O**

CSCOCNC(C)=[OH+]: O; 9.334
C[SH+]COCNC(C)=O: S; 8.899

**CSCOCS**

C[SH+]COCS: S; 8.705
CSC[OH+]CS: O; 8.296
CSCOC[SH2+]: S; 8.181

**CSCOCSC**

CSCOC[SH+]C: S; 8.619
CSC[OH+]CSC: O; 8.378

**CSCOCc1ccccc1**

C[SH+]COCc1ccccc1: S; 8.986
CSC[OH+]Cc1ccccc1: O; 8.657

**C[Si](C)(C)COCC(N)=O**

C[Si](C)(C)COCC(N)=[OH+]: O; 9.249
C[Si](C)(C)C[OH+]CC(N)=O: O; 9.015

**C[Si](C)(C)COCCCl**

C[Si](C)(C)C[OH+]CCCl: O; 8.748

**C[Si](C)(C)COCc1ccncc1**

C[Si](C)(C)COCc1cc[nH+]cc1: N; 9.937
C[Si](C)(C)C[OH+]Cc1ccncc1: O; 8.647

**Cc1ccc(COCP(C)C)cc1**

Cc1ccc(COC[PH+](C)C)cc1: P; 10.106
Cc1ccc(C[OH+]CP(C)C)cc1: O; 8.868

**ClCOCBr**

ClC[OH+]CBr: O; 7.405